**Conformers (computed, gas phase, atoms numbered as in the SMILES, hydrogens last, from a machine-learned potential, ±0.4 kJ/mol)**

C=CCC/C(CN)=N\C:

conformer  shape                                                                                        ΔE (kJ/mol)
1          C1-C2-C3-C4 -2°; C2-C3-C4-C5 -179°; C3-C4-C5-C6 98°; C4-C5-C6-N7 -174°; C5-C6-N7-H19 -52°    0.00
2          C1-C2-C3-C4 -118°; C2-C3-C4-C5 -180°; C3-C4-C5-C6 -90°; C4-C5-C6-N7 172°; C5-C6-N7-H19 -65°  0.68
3          C1-C2-C3-C4 118°; C2-C3-C4-C5 -65°; C3-C4-C5-C6 97°; C4-C5-C6-N7 -173°; C5-C6-N7-H19 -43°    1.66
4          C1-C2-C3-C4 111°; C2-C3-C4-C5 -65°; C3-C4-C5-C6 -77°; C4-C5-C6-N7 172°; C5-C6-N7-H19 -69°    2.59
5          C1-C2-C3-C4 -119°; C2-C3-C4-C5 58°; C3-C4-C5-C6 66°; C4-C5-C6-N7 177°; C5-C6-N7-H19 56°      2.98

C=CCC/C(F)=N\C:

conformer  shape                                                  ΔE (kJ/mol)
1          C1-C2-C3-C4 115°; C2-C3-C4-C5 64°; C3-C4-C5-F6 72°     0.00
2          C1-C2-C3-C4 116°; C2-C3-C4-C5 61°; C3-C4-C5-F6 67°     1.04
3          C1-C2-C3-C4 -118°; C2-C3-C4-C5 -176°; C3-C4-C5-F6 71°  1.09
4          C1-C2-C3-C4 -109°; C2-C3-C4-C5 67°; C3-C4-C5-F6 68°    1.42
5          C1-C2-C3-C4 117°; C2-C3-C4-C5 178°; C3-C4-C5-F6 65°    1.94